Electron affinities of radicals (computed, gas phase, 298.15 K, machine-learned potential, ±1.8 kJ/mol):

radical,anion,electron affinity (kJ/mol)
[C]#CCCCCF,[C-]#CCCCCF,294.2